Conformers (computed, isolated molecules, atoms numbered as in the SMILES, hydrogens last, ±0.1 kcal/mol)

**N#C[C@H](N)CCc1ccccc1**

| conformer | shape | relative energy (kcal/mol) |
| --- | --- | --- |
| 1 | C2-C3-N4-H14 60°; C2-C3-C5-C6 -56°; C3-C5-C6-C7 -57°; C5-C6-C7-C8 -72° | 0.00 |
| 2 | C2-C3-N4-H14 -61°; C2-C3-C5-C6 47°; C3-C5-C6-C7 59°; C5-C6-C7-C8 71° | 0.78 |
| 3 | C2-C3-N4-H14 -61°; C2-C3-C5-C6 -60°; C3-C5-C6-C7 -180°; C5-C6-C7-C8 -93° | 1.12 |
| 4 | C2-C3-N4-H14 -58°; C2-C3-C5-C6 -171°; C3-C5-C6-C7 180°; C5-C6-C7-C8 -90° | 1.47 |
| 5 | C2-C3-N4-H14 61°; C2-C3-C5-C6 -59°; C3-C5-C6-C7 -59°; C5-C6-C7-C8 104° | 1.60 |

**N#C[C@H](N)CO**

| conformer | shape | relative energy (kcal/mol) |
| --- | --- | --- |
| 1 | C2-C3-N4-H8 -47°; C2-C3-C5-O6 -176°; C3-C5-O6-H12 -46°; hydrogen bond O6-H···N4 2.28 Å | 0.00 |
| 2 | C2-C3-N4-H8 -67°; C2-C3-C5-O6 64°; C3-C5-O6-H12 -74° | 0.55 |
| 3 | C2-C3-N4-H8 -65°; C2-C3-C5-O6 65°; C3-C5-O6-H12 -180° | 1.92 |
| 4 | C2-C3-N4-H8 171°; C2-C3-C5-O6 64°; C3-C5-O6-H12 -73° | 2.20 |
| 5 | C2-C3-N4-H8 159°; C2-C3-C5-O6 176°; C3-C5-O6-H12 -80° | 2.54 |

**N#C[C@H](N)COc1ccccc1**

| conformer | shape | relative energy (kcal/mol) |
| --- | --- | --- |
| 1 | C2-C3-N4-H14 55°; C2-C3-C5-O6 64°; C3-C5-O6-C7 -178°; C5-O6-C7-C8 -2° | 0.00 |
| 2 | C2-C3-N4-H14 -179°; C2-C3-C5-O6 -175°; C3-C5-O6-C7 -178°; C5-O6-C7-C8 0° | 0.70 |
| 3 | C2-C3-N4-H14 -60°; C2-C3-C5-O6 -176°; C3-C5-O6-C7 -177°; C5-O6-C7-C8 -1° | 0.92 |
| 4 | C2-C3-N4-H14 67°; C2-C3-C5-O6 -58°; C3-C5-O6-C7 178°; C5-O6-C7-C8 3° | 0.96 |
| 5 | C2-C3-N4-H14 -175°; C2-C3-C5-O6 -177°; C3-C5-O6-C7 79°; C5-O6-C7-C8 -176° | 1.67 |

**N#C[C@H](N)Cc1ccc(N)cc1**

| conformer | shape | relative energy (kcal/mol) |
| --- | --- | --- |
| 1 | C2-C3-N4-H14 56°; C2-C3-C5-C6 68°; C3-C5-C6-C7 -85°; C8-C9-N10-H20 -156° | 0.00 |
| 2 | C2-C3-N4-H14 57°; C2-C3-C5-C6 -62°; C3-C5-C6-C7 -86°; C8-C9-N10-H20 157° | 0.95 |
| 3 | C2-C3-N4-H14 61°; C2-C3-C5-C6 -177°; C3-C5-C6-C7 -97°; C8-C9-N10-H20 -27° | 1.34 |
| 4 | C2-C3-N4-H14 -61°; C2-C3-C5-C6 -177°; C3-C5-C6-C7 -102°; C8-C9-N10-H20 -157° | 1.85 |
| 5 | C2-C3-N4-H14 173°; C2-C3-C5-C6 68°; C3-C5-C6-C7 -82°; C8-C9-N10-H20 27° | 1.96 |

**N#C[C@H](N)Cc1ccco1**

| conformer | shape | relative energy (kcal/mol) |
| --- | --- | --- |
| 1 | C2-C3-N4-H12 52°; C2-C3-C5-C6 60°; C3-C5-C6-C7 -100° | 0.00 |
| 2 | C2-C3-N4-H12 -57°; C2-C3-C5-C6 -60°; C3-C5-C6-C7 109° | 0.12 |
| 3 | C2-C3-N4-H12 -178°; C2-C3-C5-C6 -176°; C3-C5-C6-C7 -110° | 0.40 |
| 4 | C2-C3-N4-H12 -57°; C2-C3-C5-C6 -172°; C3-C5-C6-C7 -121° | 0.77 |
| 5 | C2-C3-N4-H12 -59°; C2-C3-C5-C6 -61°; C3-C5-C6-C7 -96° | 1.18 |

**N#CC[C@](N)(C#N)CBr**

| conformer | shape | relative energy (kcal/mol) |
| --- | --- | --- |
| 1 | C2-C3-C4-N5 57°; C3-C4-N5-H12 -64°; C3-C4-C8-Br9 180° | 0.00 |
| 2 | C2-C3-C4-N5 57°; C3-C4-N5-H12 -57°; C3-C4-C8-Br9 61° | 0.22 |
| 3 | C2-C3-C4-N5 -62°; C3-C4-N5-H12 64°; C3-C4-C8-Br9 59° | 0.26 |
| 4 | C2-C3-C4-N5 -178°; C3-C4-N5-H12 73°; C3-C4-C8-Br9 -63° | 0.56 |
| 5 | C2-C3-C4-N5 53°; C3-C4-N5-H12 -57°; C3-C4-C8-Br9 -64° | 0.72 |